## Computed bonds broken and formed (gas phase, 298.15 K, bond dissociation enthalpies in kcal/mol, machine-learned potential, ±0.6 kcal/mol)

CCOc1ncc2[nH]nnc2n1 + hydrogen chloride (Cl) → CCOc1nc(Cl)c2[nH]nnc2n1 + hydrogen ([H][H]): ΔH 13.0 kcal/mol
  broken: C-H in CCOc1ncc2[nH]nnc2n1 105.5, Cl-H in hydrogen chloride (Cl) 103.0
  formed: C-Cl in CCOc1nc(Cl)c2[nH]nnc2n1 91.4, H-H in hydrogen ([H][H]) 104.1